Computed reaction energies (isolated molecules, 298.15 K, machine-learned potential, ±0.02 eV):

reaction                              type                               reaction enthalpy (eV)  Gibbs energy of reaction (eV)
C=CCc1cnc[nH]1 + O -> OCCCc1cnc[nH]1  addition of water to the C=C bond  -0.437                  0.079